Deprotonation enthalpies, computed (gas phase, 298.15 K, ±0.02 eV)

OCC#CBr

ion formed	atom	deprotonation enthalpy (eV)
[O-]CC#CBr	O	15.925

OCC#CCC(F)(F)F

ion formed	atom	deprotonation enthalpy (eV)
[O-]CC#CCC(F)(F)F	O	15.924

OCC#CCCc1ccccc1

ion formed	atom	deprotonation enthalpy (eV)
[O-]CC#CCCc1ccccc1	O	15.946

OCC#CCc1ccc(C(F)(F)F)cc1

ion formed	atom	deprotonation enthalpy (eV)
[O-]CC#CCc1ccc(C(F)(F)F)cc1	O	15.742

OCC#CCl

ion formed	atom	deprotonation enthalpy (eV)
[O-]CC#CCl	O	15.943

OCCC#CCBr

ion formed	atom	deprotonation enthalpy (eV)
[O-]CCC#CCBr	O	16.015

OCCC#CCS

ion formed	atom	deprotonation enthalpy (eV)
OCCC#CC[S-]	S	14.861
[O-]CCC#CCS	O	16.067

OCCCC#CC1CO1

ion formed	atom	deprotonation enthalpy (eV)
[O-]CCCC#CC1CO1	O	16.046